## Computed bonds broken and formed (isolated molecules, 298.15 K, bond dissociation enthalpies in kJ/mol, machine-learned potential, ±2 kJ/mol)

C=C(O)CP(C)C + Cl (hydrogen chloride) -> C=C(O)CCl + CPC: ΔH 56 kJ/mol
  broken: C-P in C=C(O)CP(C)C 257, Cl-H in Cl (hydrogen chloride) 431
  formed: C-Cl in C=C(O)CCl 297, P-H in CPC 335

COCPC(C)C + CCl (chloromethane) -> C (methane) + COCPC(C)CCl: ΔH -17 kJ/mol
  broken: H-C in COCPC(C)C 419, C-Cl in CCl (chloromethane) 350
  formed: H-C in C (methane) 438, C-Cl in COCPC(C)CCl 348

CC1CC(=O)N(N)C1 + Cl (hydrogen chloride) -> NCl + CC1CNC(=O)C1: ΔH 41 kJ/mol
  broken: N-N in CC1CC(=O)N(N)C1 318, Cl-H in Cl (hydrogen chloride) 431
  formed: N-Cl in NCl 256, N-H in CC1CNC(=O)C1 452